# Reaction thermochemistry (calculated, isolated molecules, 298.15 K, machine-learned potential, ±3 kJ/mol)

reaction,reaction enthalpy (kJ/mol),Gibbs energy of reaction (kJ/mol)
OB(O)n1cnnc1Cl + ClCl = OB(O)n1c(Cl)nnc1Cl + Cl,-94,-90
OB(O)n1cnnc1Cl + O[N+](=O)[O-] = O=[N+]([O-])c1nnc(Cl)n1B(O)O + O,-87,-80
OB(O)n1ncc2ccccc21 + O[N+](=O)[O-] = O=[N+]([O-])c1nn(B(O)O)c2ccccc12 + O,-108,-103
OB(O)n1ncc2ccccc21 + O[N+](=O)[O-] = O=[N+]([O-])c1ccc2cnn(B(O)O)c2c1 + O,-125,-120
OB(O)n1ncc2ccccc21 + ClCl = OB(O)n1ncc2c(Cl)cccc21 + Cl,-123,-121
OB(O)n1ncc2ccccc21 + ClCl = OB(O)n1ncc2ccc(Cl)cc21 + Cl,-101,-100
OB(O)n1nccc1Cl + O[N+](=O)[O-] = O=[N+]([O-])c1cc(Cl)n(B(O)O)n1 + O,-74,-70
OB(O)n1nccc1Cl + ClCl = OB(O)n1nc(Cl)cc1Cl + Cl,-117,-116
OB(O)n1nccc1Cl + O[N+](=O)[O-] = O=[N+]([O-])c1cnn(B(O)O)c1Cl + O,-98,-93
OB(O)n1nccc1Cl + ClCl = OB(O)n1ncc(Cl)c1Cl + Cl,-74,-74
OB(O)n1nccn1 + ClCl = OB(O)n1ncc(Cl)n1 + Cl,-109,-107
OB(O)n1nccn1 + O[N+](=O)[O-] = O=[N+]([O-])c1cnn(B(O)O)n1 + O,-101,-96
OB(O)n1nnc(C(F)(F)F)n1 + C = Cc1nnn(B(O)O)n1 + FC(F)F,7,-3